Isomers (calculated, isolated molecules, 298.15 K)

C8H14O5 (±0.02 eV):

| isomer | enthalpy above the lowest of these (eV) |
| --- | --- |
| COC(=O)COC(=O)[C@@H](O)C(C)C | 0.311 |
| CC(=O)O[C@@H](O)C(=O)OCC(C)C | 0.000 |

C8H8BrNO (±0.009 eV):

| isomer | enthalpy above the lowest of these (eV) |
| --- | --- |
| O[C@@H](Br)/C=C\c1ccncc1 | 0.066 |
| O[C@@H](Br)/C=C/c1ccncc1 | 0.000 |